## Conformers, calculated (isolated molecules, atoms numbered as in the SMILES, hydrogens last, ±0.4 kJ/mol)

### CC(C)[C@H]1CC[C@@H](CN)[C@H](Cl)C1

{"conformer": "1", "shape": "C1-C2-C4-C5 157°; C6-C7-C8-N9 70°; C7-C8-N9-H28 84°; C2 on C4 axial; C8 on C7 equatorial; Cl11 on C10 equatorial", "energy_above_the_lowest_kj_per_mol": 0.0}
{"conformer": "2", "shape": "C1-C2-C4-C5 167°; C6-C7-C8-N9 65°; C7-C8-N9-H28 169°; C2 on C4 equatorial; C8 on C7 axial; Cl11 on C10 axial", "energy_above_the_lowest_kj_per_mol": 0.7}
{"conformer": "3", "shape": "C1-C2-C4-C5 57°; C6-C7-C8-N9 66°; C7-C8-N9-H28 170°; C2 on C4 equatorial; C8 on C7 axial; Cl11 on C10 axial", "energy_above_the_lowest_kj_per_mol": 0.9}
{"conformer": "4", "shape": "C1-C2-C4-C5 -69°; C6-C7-C8-N9 59°; C7-C8-N9-H28 -76°", "energy_above_the_lowest_kj_per_mol": 3.6}
{"conformer": "5", "shape": "C1-C2-C4-C5 -179°; C6-C7-C8-N9 70°; C7-C8-N9-H28 81°", "energy_above_the_lowest_kj_per_mol": 4.1}

### CC(C)[C@H]1CC[C@@H](CN)[C@@H](Cl)C1

{"conformer": "1", "shape": "C1-C2-C4-C5 180°; C6-C7-C8-N9 -60°; C7-C8-N9-H28 -166°; C2 on C4 equatorial; C8 on C7 axial; Cl11 on C10 equatorial", "energy_above_the_lowest_kj_per_mol": 0.0}
{"conformer": "2", "shape": "C1-C2-C4-C5 67°; C6-C7-C8-N9 -65°; C7-C8-N9-H28 60°; C2 on C4 equatorial; C8 on C7 axial; Cl11 on C10 equatorial", "energy_above_the_lowest_kj_per_mol": 1.1}
{"conformer": "3", "shape": "C1-C2-C4-C5 -179°; C6-C7-C8-N9 -139°; C7-C8-N9-H28 -66°; C2 on C4 equatorial; C8 on C7 axial; Cl11 on C10 equatorial", "energy_above_the_lowest_kj_per_mol": 2.2}
{"conformer": "4", "shape": "C1-C2-C4-C5 68°; C6-C7-C8-N9 -146°; C7-C8-N9-H28 59°; C2 on C4 equatorial; C8 on C7 axial; Cl11 on C10 equatorial", "energy_above_the_lowest_kj_per_mol": 3.4}
{"conformer": "5", "shape": "C1-C2-C4-C5 68°; C6-C7-C8-N9 72°; C7-C8-N9-H28 -163°; C2 on C4 equatorial; C8 on C7 axial; Cl11 on C10 equatorial", "energy_above_the_lowest_kj_per_mol": 6.7}

### CC(C)[C@H]1CC[C@H](F)[C@@H](C2CC2)C1

{"conformer": "1", "shape": "C1-C2-C4-C5 56°; C7-C9-C10-C11 -155°; C2 on C4 equatorial; F8 on C7 equatorial; C10 on C9 equatorial", "energy_above_the_lowest_kj_per_mol": 0.0}
{"conformer": "2", "shape": "C1-C2-C4-C5 -68°; C7-C9-C10-C11 -155°; C2 on C4 equatorial; F8 on C7 equatorial; C10 on C9 equatorial", "energy_above_the_lowest_kj_per_mol": 0.4}
{"conformer": "3", "shape": "C1-C2-C4-C5 57°; C7-C9-C10-C11 78°; C2 on C4 equatorial; F8 on C7 equatorial; C10 on C9 equatorial", "energy_above_the_lowest_kj_per_mol": 4.6}
{"conformer": "4", "shape": "C1-C2-C4-C5 -66°; C7-C9-C10-C11 80°; C2 on C4 equatorial; F8 on C7 equatorial; C10 on C9 equatorial", "energy_above_the_lowest_kj_per_mol": 4.7}
{"conformer": "5", "shape": "C1-C2-C4-C5 -179°; C7-C9-C10-C11 -23°; C2 on C4 equatorial; F8 on C7 equatorial; C10 on C9 equatorial", "energy_above_the_lowest_kj_per_mol": 8.8}

### CC(C)[C@H]1CC[C@@H](F)[C@H](C2CC2)C1

{"conformer": "1", "shape": "C1-C2-C4-C5 180°; C7-C9-C10-C11 152°; C2 on C4 equatorial; F8 on C7 axial; C10 on C9 axial", "energy_above_the_lowest_kj_per_mol": 0.0}
{"conformer": "2", "shape": "C1-C2-C4-C5 -69°; C7-C9-C10-C11 152°; C2 on C4 equatorial; F8 on C7 axial; C10 on C9 axial", "energy_above_the_lowest_kj_per_mol": 0.3}
{"conformer": "3", "shape": "C1-C2-C4-C5 -67°; C7-C9-C10-C11 -71°; C2 on C4 equatorial; F8 on C7 axial; C10 on C9 axial", "energy_above_the_lowest_kj_per_mol": 16.4}
{"conformer": "4", "shape": "C1-C2-C4-C5 56°; C7-C9-C10-C11 79°", "energy_above_the_lowest_kj_per_mol": 19.1}

### CC(C)[C@H]1CC[C@@H](F)[C@@H](C2CC2)C1

{"conformer": "1", "shape": "C1-C2-C4-C5 57°; C7-C9-C10-C11 -83°; C2 on C4 equatorial; F8 on C7 axial; C10 on C9 equatorial", "energy_above_the_lowest_kj_per_mol": 0.0}
{"conformer": "2", "shape": "C1-C2-C4-C5 168°; C7-C9-C10-C11 -82°; C2 on C4 equatorial; F8 on C7 axial; C10 on C9 equatorial", "energy_above_the_lowest_kj_per_mol": 0.1}
{"conformer": "3", "shape": "C1-C2-C4-C5 165°; C7-C9-C10-C11 90°; C2 on C4 equatorial; F8 on C7 axial; C10 on C9 equatorial", "energy_above_the_lowest_kj_per_mol": 9.4}
{"conformer": "4", "shape": "C1-C2-C4-C5 -67°; C7-C9-C10-C11 59°; C2 on C4 equatorial; F8 on C7 axial; C10 on C9 equatorial", "energy_above_the_lowest_kj_per_mol": 9.6}
{"conformer": "5", "shape": "C1-C2-C4-C5 -59°; C7-C9-C10-C11 -16°; C2 on C4 equatorial; F8 on C7 axial; C10 on C9 equatorial", "energy_above_the_lowest_kj_per_mol": 9.6}

### CC(C)[C@H]1CC[C@H](N(C)C)C[C@@H]1F

{"conformer": "1", "shape": "C1-C2-C4-C5 66°; C6-C7-N8-C9 161°; C2 on C4 equatorial; N8 on C7 equatorial; F13 on C12 equatorial", "energy_above_the_lowest_kj_per_mol": 0.0}
{"conformer": "2", "shape": "C1-C2-C4-C5 -79°; C6-C7-N8-C9 163°; C2 on C4 equatorial; N8 on C7 equatorial; F13 on C12 equatorial", "energy_above_the_lowest_kj_per_mol": 2.9}
{"conformer": "3", "shape": "C1-C2-C4-C5 -178°; C6-C7-N8-C9 60°; C2 on C4 equatorial; N8 on C7 equatorial; F13 on C12 equatorial", "energy_above_the_lowest_kj_per_mol": 7.9}
{"conformer": "4", "shape": "C1-C2-C4-C5 -178°; C6-C7-N8-C9 -54°; C2 on C4 equatorial; N8 on C7 equatorial; F13 on C12 equatorial", "energy_above_the_lowest_kj_per_mol": 8.3}
{"conformer": "5", "shape": "C1-C2-C4-C5 73°; C6-C7-N8-C9 -171°", "energy_above_the_lowest_kj_per_mol": 23.0}